Calculated conformers (gas phase, atoms numbered as in the SMILES, hydrogens last, ±0.4 kJ/mol)

CCCNC(=O)CN

conformer	shape	ΔE (kJ/mol)
1	C1-C2-C3-N4 63°; C2-C3-N4-C5 82°; C3-N4-C5-O6 3°; N4-C5-C7-N8 -12°; C5-C7-N8-H19 155°	0.0
2	C1-C2-C3-N4 -178°; C2-C3-N4-C5 88°; C3-N4-C5-O6 2°; N4-C5-C7-N8 16°; C5-C7-N8-H19 87°	0.3
3	C1-C2-C3-N4 -63°; C2-C3-N4-C5 105°; C3-N4-C5-O6 0°; N4-C5-C7-N8 17°; C5-C7-N8-H19 86°; hydrogen bond N4-H···N8 2.17 Å	0.4
4	C1-C2-C3-N4 64°; C2-C3-N4-C5 87°; C3-N4-C5-O6 2°; N4-C5-C7-N8 17°; C5-C7-N8-H19 86°	0.5

CCNC(=O)[C@@H](C)N

conformer	shape	ΔE (kJ/mol)
1	C1-C2-N3-C4 -81°; C2-N3-C4-O5 -5°; N3-C4-C6-C7 -106°; C4-C6-N8-H19 -162°	0.0
2	C1-C2-N3-C4 84°; C2-N3-C4-O5 0°; N3-C4-C6-C7 -101°; C4-C6-N8-H19 81°	0.6
3	C1-C2-N3-C4 81°; C2-N3-C4-O5 5°; N3-C4-C6-C7 -140°; C4-C6-N8-H19 -85°	1.7
4	C1-C2-N3-C4 140°; C2-N3-C4-O5 1°; N3-C4-C6-C7 -142°; C4-C6-N8-H19 -86°; hydrogen bond N3-H···N8 2.13 Å	4.3

CCNC(=O)[C@@H](N)C(=O)O

conformer	shape	ΔE (kJ/mol)
1	C1-C2-N3-C4 85°; C2-N3-C4-O5 3°; N3-C4-C6-N7 3°; C4-C6-N7-H18 -114°; C4-C6-C8-O9 -139°; hydrogen bond N3-H···N7 2.13 Å; hydrogen bond N7-H···O9 2.13 Å; hydrogen bond O10-H···O5 1.73 Å	0.0
2	C1-C2-N3-C4 82°; C2-N3-C4-O5 -1°; N3-C4-C6-N7 -169°; C4-C6-N7-H18 -126°; C4-C6-C8-O9 63°; hydrogen bond N3-H···O9 2.06 Å; hydrogen bond N7-H···O5 2.06 Å; hydrogen bond O10-H···N7 1.86 Å	2.7
3	C1-C2-N3-C4 165°; C2-N3-C4-O5 -5°; N3-C4-C6-N7 -172°; C4-C6-N7-H18 -5°; C4-C6-C8-O9 62°; hydrogen bond N3-H···O9 2.06 Å; hydrogen bond N7-H···O5 2.05 Å; hydrogen bond O10-H···N7 1.86 Å	3.6
4	C1-C2-N3-C4 87°; C2-N3-C4-O5 4°; N3-C4-C6-N7 23°; C4-C6-N7-H18 -159°; C4-C6-C8-O9 -90°	22.0